**Enthalpies of isomers, calculated (gas phase, 298.15 K)**

C19H31N3OS (±1.4 kJ/mol):

| isomer | enthalpy above the lowest of these (kJ/mol) |
| --- | --- |
| C=CC1([C@H](C/N=C/[C@]23CCC[C@@H]2NCS3)CNC(C)=O)CCCC1 | 50 |
| C=CC1([C@H](C/N=C\[C@]23CCC[C@H]2NCS3)CNC(C)=O)CCCC1 | 37 |
| C=CC1([C@H](C/N=C/[C@@]23CCC[C@@H]2NCS3)CNC(C)=O)CCCC1 | 7 |
| C=CC1([C@H](C/N=C/[C@]23CCC[C@H]2NCS3)CNC(C)=O)CCCC1 | 0 |

C3H8O3Si (±1.4 kJ/mol):

| isomer | enthalpy above the lowest of these (kJ/mol) |
| --- | --- |
| COC(=O)OC[SiH3] | 271 |
| O=C[SiH2]OCCO | 245 |
| O=CCO[SiH2]CO | 235 |
| O=C(O)[C@H]([SiH3])CO | 219 |
| CC(=O)[SiH2]OCO | 187 |
| COC(=O)CO[SiH3] | 186 |
| O=C(O)CCO[SiH3] | 135 |
| CO[SiH2]OC(C)=O | 0 |

C11H15P (±0.9 kJ/mol):

| isomer | enthalpy above the lowest of these (kJ/mol) |
| --- | --- |
| CC#C[C@@H]1C=C[C@@H](P(C)C)C=C1 | 1 |
| CC#C[C@@H]1C=C[C@H](P(C)C)C=C1 | 0 |

C10H17FO (±2 kJ/mol):

| isomer | enthalpy above the lowest of these (kJ/mol) |
| --- | --- |
| C=C[C@H](CF)C[C@H](C=C)COC | 220 |
| C=C[C@H](OC/C=C\F)C(C)(C)C | 190 |
| C=C[C@H](CF)O/C=C/C(C)(C)C | 183 |
| C=C[C@H](F)OC/C=C/C(C)(C)C | 160 |
| OC[C@H]1C[C@@H](C2CC2)CC[C@@H]1F | 96 |
| CO[C@H]1CC[C@H]2CC[C@H](F)[C@@H]2C1 | 48 |
| CCO[C@@]12CCC[C@]1(F)CCC2 | 45 |
| CC(=O)[C@H]1CCCCCC[C@@H]1F | 43 |
| CC(C)(C)[C@H]1CCC(=O)[C@H](F)C1 | 17 |
| CC(C)(C)[C@H]1CC[C@H](CF)C1=O | 17 |
| CC(C)(C)[C@H]1C[C@H](F)CCC1=O | 0 |

C4H4Cl2O2 (±0.8 kJ/mol):

| isomer | enthalpy above the lowest of these (kJ/mol) |
| --- | --- |
| O=C(/C=C\Cl)OCCl | 16 |
| O=C(/C=C/Cl)OCCl | 0 |

C14H17N9 (±1.4 kJ/mol):

| isomer | enthalpy above the lowest of these (kJ/mol) |
| --- | --- |
| Cn1nnc(/N=C/c2nnc[nH]2)c1CCCc1cc(N)ccn1 | 12 |
| Cn1nnc(/N=C\c2nnc[nH]2)c1CCCc1cc(N)ccn1 | 0 |

C10H20O (±0.9 kJ/mol):

| isomer | enthalpy above the lowest of these (kJ/mol) |
| --- | --- |
| CC[C@@H]1CC[C@H](COC)CC1 | 7 |
| CC[C@@H]1CC[C@@H](COC)CC1 | 0 |

C11H24NO3PS2 (±1.2 kJ/mol):

| isomer | enthalpy above the lowest of these (kJ/mol) |
| --- | --- |
| CNCS(=O)(=O)[C@H]1CCC[C@H]([P@](CO)CSC)C1 | 15 |
| CNCS(=O)(=O)[C@H]1CCC[C@H]([P@@](CO)CSC)C1 | 13 |
| CNCS(=O)(=O)[C@H]1CCC[C@@H]([P@](CO)CSC)C1 | 8 |
| CNCS(=O)(=O)[C@H]1CCC[C@@H]([P@@](CO)CSC)C1 | 0 |